Isomers (calculated, gas phase, 298.15 K, machine-learned potential, ±0.3 kcal/mol)

C12H19N5O2Si:

isomer,enthalpy above the lowest of these (kcal/mol)
CN(C)[C@]1([Si](C)(C)C)c2conc2[C@@H]1Cc1nnon1,0.0
CN(C)[C@]1([Si](C)(C)C)c2conc2[C@H]1Cc1nnon1,0.1

C10H17NO:

isomer,enthalpy above the lowest of these (kcal/mol)
C1C[C@H]2[C@H]3NCC[C@H]3CO[C@H]2C1,0.0
C1C[C@H]2[C@H]3NCC[C@@H]3CO[C@H]2C1,0.5
C1C[C@H]2[C@@H]3NCC[C@H]3CO[C@H]2C1,2.0
C1C[C@H]2[C@H]3NCC[C@@H]3CO[C@@H]2C1,11.9

C7H9FN5O2P:

isomer,enthalpy above the lowest of these (kcal/mol)
C#C[C@H](CN)[P@](C)O/N=C(\F)c1nnno1,0.0
C#C[C@H](CN)[P@@](C)O/N=C(\F)c1nnno1,1.3
C#C[C@H](CN)[P@](C)O/N=C(/F)c1nnno1,2.6
C#C[C@H](CN)[P@@](C)O/N=C(/F)c1nnno1,4.0